## Heats of reaction (calculated, isolated molecules, 298.15 K, from a machine-learned potential, ±3 kJ/mol)

{"reaction": "C=CCCC[N+](C)(C)[O-] + Br (hydrogen bromide) → CC(Br)CCC[N+](C)(C)[O-]", "type": "addition of hydrogen bromide to the C=C bond", "heat_of_reaction_kj_per_mol": -81.8}
{"reaction": "C=CCCC[N+](C)(C)[O-] + BrBr (bromine) → C[N+](C)([O-])CCCC(Br)CBr", "type": "addition of bromine to the C=C bond", "heat_of_reaction_kj_per_mol": -129.6}
{"reaction": "C=CCCC[N+](C)(C)[O-] + O (water) → CC(O)CCC[N+](C)(C)[O-]", "type": "addition of water to the C=C bond", "heat_of_reaction_kj_per_mol": -75.0}
{"reaction": "C=CCCC[N+](C)(C)[O-] + C=CC=C (1,3-butadiene) → C[N+](C)([O-])CCCC1CC=CCC1", "type": "Diels-Alder reaction with 1,3-butadiene", "heat_of_reaction_kj_per_mol": -165.2}
{"reaction": "Cc1ccncc1Cl + ClCl (chlorine) → ClCc1ccncc1Cl + Cl (hydrogen chloride)", "type": "chlorination of a saturated carbon", "heat_of_reaction_kj_per_mol": -104.0}
{"reaction": "Cc1ccncc1Cl + ClCl (chlorine) → Cc1cc(Cl)ncc1Cl + Cl (hydrogen chloride)", "type": "chlorination of the aromatic ring", "heat_of_reaction_kj_per_mol": -126.6}
{"reaction": "Cc1ccncc1Cl + ClCl (chlorine) → Cc1ccnc(Cl)c1Cl + Cl (hydrogen chloride)", "type": "chlorination of the aromatic ring", "heat_of_reaction_kj_per_mol": -120.3}
{"reaction": "Cc1ccncc1Cl + O[N+](=O)[O-] (nitric acid) → Cc1c(Cl)cncc1[N+](=O)[O-] + O (water)", "type": "nitration of the aromatic ring with nitric acid", "heat_of_reaction_kj_per_mol": -102.0}
{"reaction": "CN(C)COCCN + C (methane) → CCOCN(C)C + CN (methylamine)", "type": "exchange of groups with methane", "heat_of_reaction_kj_per_mol": 21.5}
{"reaction": "CN(C)COCCN + C (methane) → CCN (ethylamine) + COCN(C)C", "type": "exchange of groups with methane", "heat_of_reaction_kj_per_mol": 26.8}
{"reaction": "CN(C)COCCN + ClCl (chlorine) → CN(C)COC(Cl)CN + Cl (hydrogen chloride)", "type": "chlorination of a saturated carbon", "heat_of_reaction_kj_per_mol": -147.3}
{"reaction": "CN(C)COCCN + ClCl (chlorine) → CN(C)COCC(N)Cl + Cl (hydrogen chloride)", "type": "chlorination of a saturated carbon", "heat_of_reaction_kj_per_mol": -145.8}
{"reaction": "COC(=O)C=C(C)Cl + O (water) → COC(=O)CC(C)(O)Cl", "type": "addition of water to the C=C bond", "heat_of_reaction_kj_per_mol": -70.7}
{"reaction": "COC(=O)C=C(C)Cl + Br (hydrogen bromide) → COC(=O)CC(C)(Cl)Br", "type": "addition of hydrogen bromide to the C=C bond", "heat_of_reaction_kj_per_mol": -49.6}
{"reaction": "COC(=O)C=C(C)Cl + O (water) → COC(=O)C(O)C(C)Cl", "type": "addition of water to the C=C bond", "heat_of_reaction_kj_per_mol": -39.9}
{"reaction": "COC(=O)C=C(C)Cl + Cl (hydrogen chloride) → COC(=O)C(Cl)C(C)Cl", "type": "addition of hydrogen chloride to the C=C bond", "heat_of_reaction_kj_per_mol": -40.2}
{"reaction": "C=CCC(=O)COC + ClCl (chlorine) → C=CCC(=O)COCCl + Cl (hydrogen chloride)", "type": "chlorination of a saturated carbon", "heat_of_reaction_kj_per_mol": -132.9}
{"reaction": "C=CCC(=O)COC + Cl (hydrogen chloride) → COCC(=O)CCCCl", "type": "addition of hydrogen chloride to the C=C bond", "heat_of_reaction_kj_per_mol": -69.2}
{"reaction": "C=CCC(=O)COC + CO (methanol) → C=CCC(O)(COC)OC", "type": "addition of methanol to the carbonyl group", "heat_of_reaction_kj_per_mol": -47.3}
{"reaction": "C=CCC(=O)COC + ClCl (chlorine) → C=CCC(=O)C(Cl)OC + Cl (hydrogen chloride)", "type": "chlorination of a saturated carbon", "heat_of_reaction_kj_per_mol": -134.4}
{"reaction": "COC(O)CN1CC1 → COC=CN1CC1 + O (water)", "type": "loss of water", "heat_of_reaction_kj_per_mol": 77.3}
{"reaction": "COC(O)CN1CC1 + C (methane) → CN1CC1 + COC(C)O", "type": "exchange of groups with methane", "heat_of_reaction_kj_per_mol": 24.6}
{"reaction": "COC(O)CN1CC1 + C (methane) → CCN1CC1 + COCO", "type": "exchange of groups with methane", "heat_of_reaction_kj_per_mol": 39.5}
{"reaction": "COC(O)CN1CC1 + ClCl (chlorine) → OC(CN1CC1)OCCl + Cl (hydrogen chloride)", "type": "chlorination of a saturated carbon", "heat_of_reaction_kj_per_mol": -136.1}
{"reaction": "CC(=O)CC(=O)CF + CN (methylamine) → CN=C(C)CC(=O)CF + O (water)", "type": "imine formation with methylamine", "heat_of_reaction_kj_per_mol": -4.0}
{"reaction": "CC(=O)CC(=O)CF + CO (methanol) → COC(C)(O)CC(=O)CF", "type": "addition of methanol to the carbonyl group", "heat_of_reaction_kj_per_mol": -45.8}
{"reaction": "CC(=O)CC(=O)CF + ClCl (chlorine) → O=C(CF)CC(=O)CCl + Cl (hydrogen chloride)", "type": "chlorination of a saturated carbon", "heat_of_reaction_kj_per_mol": -103.1}
{"reaction": "CC(=O)CC(=O)CF + NO (hydroxylamine) → CC(=O)CC(CF)=NO + O (water)", "type": "oxime formation", "heat_of_reaction_kj_per_mol": -50.2}
{"reaction": "C=CCC1CCN1 + C (methane) → C=CC (propene) + CC1CCN1", "type": "exchange of groups with methane", "heat_of_reaction_kj_per_mol": 11.2}
{"reaction": "C=CCC1CCN1 + Br (hydrogen bromide) → BrCCCC1CCN1", "type": "addition of hydrogen bromide to the C=C bond", "heat_of_reaction_kj_per_mol": -70.0}
{"reaction": "C=CCC1CCN1 + Cl (hydrogen chloride) → CC(Cl)CC1CCN1", "type": "addition of hydrogen chloride to the C=C bond", "heat_of_reaction_kj_per_mol": -78.5}
{"reaction": "C=CCC1CCN1 + C=CC=C (1,3-butadiene) → C1=CCC(CC2CCN2)CC1", "type": "Diels-Alder reaction with 1,3-butadiene", "heat_of_reaction_kj_per_mol": -164.2}
{"reaction": "CCC(C)OS(C)(=O)=O + C (methane) → CC (ethane) + CCCOS(C)(=O)=O", "type": "exchange of groups with methane", "heat_of_reaction_kj_per_mol": 29.7}
{"reaction": "CCC(C)OS(C)(=O)=O + ClCl (chlorine) → CCC(C)OS(=O)(=O)CCl + Cl (hydrogen chloride)", "type": "chlorination of a saturated carbon", "heat_of_reaction_kj_per_mol": -92.8}
{"reaction": "CCC(C)OS(C)(=O)=O + O (water) → CCC(C)O + CS(=O)(=O)O", "type": "hydrolysis of the sulfonate or sulfate", "heat_of_reaction_kj_per_mol": 22.9}
{"reaction": "CCC(C)OS(C)(=O)=O + ClCl (chlorine) → CCC(CCl)OS(C)(=O)=O + Cl (hydrogen chloride)", "type": "chlorination of a saturated carbon", "heat_of_reaction_kj_per_mol": -111.9}
{"reaction": "CC(C#N)=CF + [H][H] (hydrogen) → CC(C#N)CF", "type": "hydrogenation of the C=C bond", "heat_of_reaction_kj_per_mol": -113.4}
{"reaction": "CC(C#N)=CF + Cl (hydrogen chloride) → CC(Cl)(C#N)CF", "type": "addition of hydrogen chloride to the C=C bond", "heat_of_reaction_kj_per_mol": -34.1}
{"reaction": "CC(C#N)=CF + C=CC=C (1,3-butadiene) → CC1(C#N)CC=CCC1F", "type": "Diels-Alder reaction with 1,3-butadiene", "heat_of_reaction_kj_per_mol": -174.4}
{"reaction": "CC(C#N)=CF + Br (hydrogen bromide) → CC(C#N)C(F)Br", "type": "addition of hydrogen bromide to the C=C bond", "heat_of_reaction_kj_per_mol": -52.8}
{"reaction": "COC(=O)C(C)O + C (methane) → CC (ethane) + COC(=O)CO", "type": "exchange of groups with methane", "heat_of_reaction_kj_per_mol": 26.1}
{"reaction": "COC(=O)C(C)O → C=CC(=O)OC + O (water)", "type": "loss of water", "heat_of_reaction_kj_per_mol": 49.6}
{"reaction": "COC(=O)C(C)O + C (methane) → CCO (ethanol) + COC(C)=O (methyl acetate)", "type": "exchange of groups with methane", "heat_of_reaction_kj_per_mol": 24.4}
{"reaction": "COC(=O)C(C)O + ClCl (chlorine) → COC(=O)C(C)(O)Cl + Cl (hydrogen chloride)", "type": "chlorination of a saturated carbon", "heat_of_reaction_kj_per_mol": -134.2}
{"reaction": "C#CC(N)C(=O)NCC + [H][H] (hydrogen) → C=CC(N)C(=O)NCC", "type": "hydrogenation of the C#C bond to C=C", "heat_of_reaction_kj_per_mol": -181.1}
{"reaction": "C#CC(N)C(=O)NCC + C (methane) → C#CCN (aminomethylacetylene) + CCNC(C)=O", "type": "exchange of groups with methane", "heat_of_reaction_kj_per_mol": 17.6}
{"reaction": "C#CC(N)C(=O)NCC + ClCl (chlorine) → C#CC(N)C(=O)NC(C)Cl + Cl (hydrogen chloride)", "type": "chlorination of a saturated carbon", "heat_of_reaction_kj_per_mol": -131.5}
{"reaction": "C#CC(N)C(=O)NCC + O (water) → C#CC(N)C(=O)O + CCN (ethylamine)", "type": "hydrolysis of the C(=O)-N bond", "heat_of_reaction_kj_per_mol": 40.8}